**Enthalpies of isomers (calculated, gas phase, 298.15 K, ±0.015 eV)**

C12H17FN2O2S2

{"isomer": "CSc1ncccc1CO[C@H]1N[C@H](OCF)CCS1", "delta_h_relative_to_the_lowest_isomer_listed_ev": 0.054}
{"isomer": "CSc1ncccc1CO[C@H]1N[C@@H](OCF)CCS1", "delta_h_relative_to_the_lowest_isomer_listed_ev": 0.000}

C6H8ClNS

{"isomer": "NC[C@H](Cl)c1cccs1", "delta_h_relative_to_the_lowest_isomer_listed_ev": 0.006}
{"isomer": "CSc1ccc(CCl)[nH]1", "delta_h_relative_to_the_lowest_isomer_listed_ev": 0.000}